# Geometry, calculated (isolated molecules, Å, at the energy minimum)

20
C6H6N4O4
H 0.505 -2.606 1.286
C 0.218 -1.645 0.891
C 0.713 0.171 -0.683
N -0.845 2.114 -0.720
C -1.266 0.258 0.840
O 2.938 -1.423 -1.362
H -2.666 1.727 1.049
N -2.371 0.820 1.359
H 2.287 0.167 -1.917
O -1.816 2.706 -0.240
O 2.349 -2.945 0.046
C -0.891 -1.003 1.353
H -2.864 0.325 2.076
N 2.170 -1.863 -0.497
O -0.208 2.609 -1.652
C 1.022 -1.087 -0.103
N 1.482 0.702 -1.635
C -0.466 0.838 -0.181
H -1.500 -1.447 2.127
H 1.210 1.579 -2.038

Structure: Nc1ccc([N+](=O)[O-])c(N)c1[N+](=O)[O-]

31
C13H13N5
C 0.363 1.534 2.218
H 0.964 1.783 0.294
N -1.936 1.187 2.956
C 1.950 -0.248 -1.716
H -3.128 3.035 -0.145
H 0.475 -3.868 -1.905
C 2.199 -1.057 -2.811
H 0.777 2.494 2.528
H 2.375 0.748 -1.664
H -4.811 2.121 1.487
C 1.652 -2.356 -2.869
N -1.508 2.362 0.928
C -2.819 2.503 0.745
C -3.246 1.350 2.756
N 2.945 -0.582 -3.910
H 1.848 -2.965 -3.741
C -3.750 2.003 1.644
C -0.051 -1.134 1.194
H -0.613 -3.098 0.614
C 0.705 -0.178 0.565
C 0.875 -2.865 -1.844
N 1.066 1.098 1.031
C 0.629 -2.047 -0.743
H 3.446 -1.315 -4.387
C 1.150 -0.741 -0.675
H -0.567 -1.101 2.138
H -3.903 0.936 3.510
C -1.128 1.699 2.025
H 3.583 0.156 -3.657
N -0.079 -2.277 0.411
H 0.534 0.823 3.024

Structure: Nc1ccc2[nH]cc(NCc3ncccn3)c2c1

21
C9H8BrNO2
N 0.370 -1.072 -2.416
C 0.240 -0.673 -0.050
C 0.510 -2.118 0.235
C 0.167 -0.214 -1.343
H -0.406 3.148 -0.889
H 0.085 -2.024 -2.241
H 0.550 -2.292 1.312
H -0.098 1.480 -2.673
C 0.072 0.191 2.371
H -1.316 -2.707 -0.091
H 0.040 -0.725 -3.300
O -0.150 1.427 2.918
Br -0.612 4.066 2.333
O -0.445 -2.996 -0.371
H 0.212 -0.604 3.077
C 0.067 0.279 1.004
C -0.170 1.669 0.696
H 1.469 -2.418 -0.187
C -0.230 2.108 -0.656
C -0.292 2.297 1.904
C -0.062 1.181 -1.634

Structure: Nc1ccc2c(Br)occ2c1CO

28
C12H12N2O2
H -0.422 -1.370 -3.200
H 1.096 2.701 0.770
H 0.414 -3.033 2.289
H 0.609 -0.592 2.175
C 0.303 -2.510 1.349
N -0.128 -2.674 -1.016
C 0.309 0.922 -0.107
C 0.407 -1.157 1.277
C 0.097 1.471 -1.369
O -0.005 3.835 -0.886
C -0.583 2.101 1.953
C -0.043 -1.317 -1.090
C 0.637 1.770 1.093
C -0.223 -0.724 -2.358
H 0.309 -5.085 0.990
H -1.169 3.389 0.640
C 0.101 2.912 -1.672
H -0.108 -5.077 -0.662
H 1.369 1.257 1.718
H -0.281 1.095 -3.455
O -1.599 2.763 1.235
H -0.250 2.701 2.806
N -0.121 -4.602 0.224
C -0.144 0.634 -2.485
C 0.031 -3.242 0.156
H 0.191 3.134 -2.749
H -1.031 1.186 2.344
C 0.232 -0.489 0.031

Structure: Nc1ccc2c(CCO)c(C=O)ccc2n1